## Conformers (computed, isolated molecules, atoms numbered as in the SMILES, hydrogens last, from a machine-learned potential, ±0.4 kJ/mol)

### C=C(C)/C=C/C=C/C(=O)OC

conformer: shape | energy above the lowest (kJ/mol)
- 1: C1-C2-C4-C5 180°; C4-C5-C6-C7 180°; C6-C7-C8-O9 0°; C7-C8-O10-C11 180° | 0.0
- 2: C1-C2-C4-C5 180°; C4-C5-C6-C7 -180°; C6-C7-C8-O9 -179°; C7-C8-O10-C11 -180° | 2.6
- 3: C1-C2-C4-C5 32°; C4-C5-C6-C7 -179°; C6-C7-C8-O9 1°; C7-C8-O10-C11 -180° | 13.3
- 4: C1-C2-C4-C5 -179°; C4-C5-C6-C7 24°; C6-C7-C8-O9 0°; C7-C8-O10-C11 -180° | 13.4

### C=C(C)/C=C/C=C\C(=O)OC

- 1: C1-C2-C4-C5 -180°; C4-C5-C6-C7 -180°; C6-C7-C8-O9 0°; C7-C8-O10-C11 -180° | 0.0
- 2: C1-C2-C4-C5 179°; C4-C5-C6-C7 179°; C6-C7-C8-O9 -178°; C7-C8-O10-C11 -180° | 7.3
- 3: C1-C2-C4-C5 28°; C4-C5-C6-C7 179°; C6-C7-C8-O9 -1°; C7-C8-O10-C11 180° | 14.3
- 4: C1-C2-C4-C5 -30°; C4-C5-C6-C7 -179°; C6-C7-C8-O9 -179°; C7-C8-O10-C11 180° | 21.1
- 5: C1-C2-C4-C5 -179°; C4-C5-C6-C7 13°; C6-C7-C8-O9 -10°; C7-C8-O10-C11 180° | 25.8

### C=C(C)/C=C\C=C/C(=O)OC

- 1: C1-C2-C4-C5 47°; C4-C5-C6-C7 -174°; C6-C7-C8-O9 3°; C7-C8-O10-C11 180° | 0.0
- 2: C1-C2-C4-C5 -180°; C4-C5-C6-C7 180°; C6-C7-C8-O9 -1°; C7-C8-O10-C11 180° | 0.5
- 3: C1-C2-C4-C5 45°; C4-C5-C6-C7 -170°; C6-C7-C8-O9 -176°; C7-C8-O10-C11 -180° | 6.8

### C=C(C)/C=C\C=C/C(C)(C)C

- 1: C1-C2-C4-C5 -178°; C4-C5-C6-C7 179°; C6-C7-C8-C9 -180° | 0.0
- 2: C1-C2-C4-C5 43°; C4-C5-C6-C7 -170°; C6-C7-C8-C9 174° | 0.3
- 3: C1-C2-C4-C5 43°; C4-C5-C6-C7 -169°; C6-C7-C8-C9 -2° | 2.4
- 4: C1-C2-C4-C5 180°; C4-C5-C6-C7 -177°; C6-C7-C8-C9 -126° | 3.2